Computed vibrations (gas phase, harmonic)

**CSC/N=C\CC(F)(F)F, C5H8F3NS**

Harmonic vibrations (cm^-1): 26, 40, 72, 91, 151, 161, 177, 289, 298, 356, 391, 486, 538, 546, 595, 690, 702, 747, 835, 872, 917, 970, 982, 986, 1033, 1082, 1131, 1188, 1242, 1286, 1296, 1310, 1359, 1380, 1432, 1467, 1473, 1493, 1500, 1704, 3036, 3053, 3064, 3110, 3116, 3131, 3145, 3159
Zero-point energy: 347.6 kJ/mol
Entropy at 298.15 K (vibrations below 60 cm^-1 counted as 60): 442.7 J/(mol K)
Rotational constants (GHz): 2.424, 0.476, 0.458

**CCCC(=O)C(F)(F)c1onnc1NC(=O)C[C@H](C)C(F)(F)F, C12H14F5N3O3**

Harmonic vibrations (cm^-1): 12, 22, 31, 37, 49, 69, 76, 88, 97, 129, 138, 152, 165, 183, 227, 230, 241, 248, 253, 264, 268, 286, 295, 334, 345, 362, 427, 439, 452, 457, 482, 512, 543, 574, 588, 608, 640, 650, 693, 722, 739, 747, 767, 788, 808, 821, 882, 897, 924, 947, 960, 995, 1016, 1046, 1069, 1085, 1118, 1119, 1134, 1139, 1144, 1170, 1200, 1210, 1218, 1246, 1255, 1262, 1271, 1304, 1325, 1331, 1344, 1394, 1412, 1418, 1422, 1426, 1428, 1432, 1453, 1478, 1497, 1508, 1510, 1516, 1520, 1576, 1696, 1758, 1790, 3028, 3037, 3052, 3053, 3054, 3082, 3087, 3098, 3106, 3115, 3120, 3134, 3143, 3639
Zero-point energy: 709.7 kJ/mol
Entropy at 298.15 K (vibrations below 60 cm^-1 counted as 60): 666.4 J/(mol K)
Rotational constants (GHz): 0.327, 0.179, 0.131

**C=C[C@H]1CCCc2ccc(C(F)F)cc21, C13H14F2**

Harmonic vibrations (cm^-1): 18, 48, 74, 108, 118, 147, 222, 250, 280, 320, 342, 361, 384, 443, 448, 491, 505, 528, 561, 614, 662, 682, 715, 778, 796, 841, 870, 901, 922, 927, 938, 953, 981, 994, 1019, 1028, 1067, 1106, 1108, 1120, 1144, 1158, 1181, 1188, 1222, 1233, 1264, 1280, 1290, 1306, 1321, 1329, 1346, 1375, 1379, 1384, 1392, 1405, 1452, 1461, 1482, 1495, 1503, 1543, 1624, 1665, 1691, 3006, 3017, 3020, 3032, 3076, 3083, 3086, 3088, 3136, 3145, 3172, 3188, 3210, 3236
Zero-point energy: 629.7 kJ/mol
Entropy at 298.15 K (vibrations below 60 cm^-1 counted as 60): 478.5 J/(mol K)
Rotational constants (GHz): 0.931, 0.405, 0.293

**FC(F)[P@H]CS, C2H5F2PS**

Harmonic vibrations (cm^-1): 52, 82, 183, 206, 242, 352, 374, 544, 629, 659, 758, 785, 856, 904, 968, 1084, 1118, 1157, 1220, 1345, 1379, 1453, 2406, 2696, 3076, 3106, 3139
Zero-point energy: 184.0 kJ/mol
Entropy at 298.15 K (vibrations below 60 cm^-1 counted as 60): 368.6 J/(mol K)
Rotational constants (GHz): 3.935, 1.258, 1.140

**CC(=O)Oc1ncc(O)cn1, C6H6N2O3**

Harmonic vibrations (cm^-1): 33, 62, 71, 100, 186, 301, 326, 353, 398, 435, 487, 522, 525, 596, 653, 664, 763, 834, 886, 927, 951, 967, 1034, 1056, 1071, 1180, 1240, 1253, 1289, 1312, 1324, 1410, 1452, 1479, 1483, 1487, 1626, 1645, 1830, 3069, 3145, 3155, 3186, 3193, 3838
Zero-point energy: 321.8 kJ/mol
Entropy at 298.15 K (vibrations below 60 cm^-1 counted as 60): 417.4 J/(mol K)
Rotational constants (GHz): 3.645, 0.607, 0.585

**C[P@](COC(F)(F)F)c1ccccc1C(=O)O, C10H10F3O3P**

Harmonic vibrations (cm^-1): 12, 25, 36, 62, 100, 119, 139, 165, 176, 204, 235, 244, 291, 307, 342, 363, 417, 434, 439, 447, 506, 538, 598, 606, 624, 643, 666, 681, 711, 719, 756, 772, 793, 818, 843, 881, 900, 905, 945, 982, 1011, 1059, 1063, 1076, 1128, 1164, 1187, 1188, 1219, 1257, 1268, 1288, 1291, 1320, 1326, 1364, 1394, 1471, 1473, 1488, 1494, 1511, 1612, 1636, 1783, 3038, 3063, 3121, 3138, 3156, 3188, 3204, 3222, 3225, 3776
Zero-point energy: 506.3 kJ/mol
Entropy at 298.15 K (vibrations below 60 cm^-1 counted as 60): 539.2 J/(mol K)
Rotational constants (GHz): 0.576, 0.283, 0.268